Computed bonds broken and formed (isolated molecules, 298.15 K, bond dissociation enthalpies in kcal/mol, machine-learned potential, ±0.5 kcal/mol):

NCCC(=S)OC[N+](=O)[O-] + [H][H] (hydrogen) -> CCN (ethylamine) + O=[N+]([O-])COC=S: ΔH -1.2 kcal/mol
  broken: C-C in NCCC(=S)OC[N+](=O)[O-] 94.8, H-H in [H][H] (hydrogen) 104.1
  formed: C-H in CCN (ethylamine) 101.7, C-H in O=[N+]([O-])COC=S 98.4